Distorted molecules, computed positions (Å) and forces (kJ/mol/Å, ±0.9). Atoms in the order of the SMILES, hydrogens last

COc1ccc([C@H]2C[C@@H]2CF)cc1:

Energy above the relaxed shape: 529.2 kJ/mol

atom x y z Fx Fy Fz
C1 -0.563 -1.693 -4.406 -1418.5 -701.5 412.6
O2 -0.712 -2.281 -2.965 43.6 175.4 -172.9
C3 -0.569 -1.313 -1.966 -84.2 -528.1 -332.8
C4 -0.619 -1.845 -0.756 -32.0 -63.5 681.4
C5 -0.455 -1.050 0.416 -26.9 201.7 -344.3
C6 -0.184 0.417 0.209 -38.4 -738.7 -568.7
C7 0.046 1.176 1.239 100.5 440.3 853.0
C8 -0.647 1.040 2.681 -688.7 -36.2 -66.7
C9 0.645 0.703 2.585 721.8 -274.8 143.6
C10 1.640 1.615 3.394 164.2 -95.5 -125.5
F11 1.814 1.327 4.788 -103.8 21.4 -161.4
C12 0.093 0.863 -1.105 -362.4 -506.8 99.2
C13 -0.402 -0.070 -2.173 450.2 1005.0 -279.9
H14 -0.725 -2.678 -4.922 -13.7 141.0 -8.6
H15 -1.394 -0.961 -4.459 75.5 -50.9 -63.1
H16 0.252 -1.417 -4.514 1295.3 489.0 -171.2
H17 -0.879 -2.876 -0.533 17.8 0.5 -67.2
H18 -0.667 -1.434 1.385 9.8 -31.0 49.8
H19 0.177 2.192 1.066 60.9 164.5 -33.1
H20 -0.988 1.897 3.275 32.5 -8.4 -60.4
H21 -1.435 0.238 2.658 82.9 78.9 18.2
H22 1.023 -0.417 2.653 -101.9 218.9 -37.6
H23 1.366 2.642 3.215 -38.9 44.9 63.7
H24 2.680 1.530 2.986 -88.3 -16.5 22.3
H25 0.298 1.859 -1.107 63.8 250.0 -121.0
H26 -0.113 0.447 -3.268 -121.4 -179.4 270.8

C=C/C(C)=C\N:

Energy above the relaxed shape: 104.5 kJ/mol

atom x y z Fx Fy Fz
C1 1.975 -1.034 0.005 153.4 -663.9 39.8
C2 1.147 -0.059 -0.059 279.0 480.4 -121.8
C3 -0.199 -0.068 -0.015 -636.4 46.9 151.0
C4 -0.947 -1.387 0.333 -5.2 152.6 137.9
C5 -1.002 1.076 -0.052 -81.1 -184.8 30.3
N6 -0.574 2.372 -0.188 -11.8 191.3 -159.1
H7 1.596 -2.183 0.160 70.9 285.5 -31.7
H8 3.040 -1.030 -0.182 -8.8 55.5 21.6
H9 1.650 0.961 -0.244 -77.4 -134.7 25.9
H10 -2.033 -1.220 0.514 74.5 10.1 -30.9
H11 -0.564 -1.849 1.281 -5.9 27.8 -98.0
H12 -0.836 -2.021 -0.496 11.2 -127.9 -79.3
H13 -2.133 0.998 0.120 184.3 -10.1 -30.8
H14 0.336 2.458 -0.659 -62.1 -1.1 47.7
H15 -1.258 3.018 -0.680 115.2 -127.5 97.4